## Bond dissociation enthalpies (calculated, gas phase, 298.15 K, ±0.02 eV)

### CN(C)N1CCC(C(F)(F)F)CC1

| bond | radicals formed | bond dissociation enthalpy (eV) |
| --- | --- | --- |
| C-N | methyl radical ([CH3]) + C[N]N1CCC(C(F)(F)F)CC1 | 2.787 |
| N-N | C[N]C + FC(F)(F)C1CC[N]CC1 | 2.531 |
| C-C | CN(C)N1CC[CH]CC1 + F[C](F)F | 4.386 |
| C-F | CN(C)N1CCC([C](F)F)CC1 + fluorine atom ([F]) | 5.541 |
| C-H | [CH2]N(C)N1CCC(C(F)(F)F)CC1 + hydrogen atom ([H]) | 4.024 |
| C-H | CN(C)N1[CH]CC(C(F)(F)F)CC1 + hydrogen atom ([H]) | 4.007 |
| C-H | CN(C)N1C[CH]C(C(F)(F)F)CC1 + hydrogen atom ([H]) | 4.413 |
| C-H | CN(C)N1CC[C](C(F)(F)F)CC1 + hydrogen atom ([H]) | 4.327 |

### CN(C)N1CCC(C=O)CC1

| bond | radicals formed | bond dissociation enthalpy (eV) |
| --- | --- | --- |
| C-N | methyl radical ([CH3]) + C[N]N1CCC(C=O)CC1 | 2.792 |
| N-N | C[N]C + O=CC1CC[N]CC1 | 2.524 |
| C-C | CN(C)N1CC[CH]CC1 + formyl radical ([CH]=O) | 3.596 |
| C-H | [CH2]N(C)N1CCC(C=O)CC1 + hydrogen atom ([H]) | 4.015 |
| C-H | CN(C)N1[CH]CC(C=O)CC1 + hydrogen atom ([H]) | 3.990 |
| C-H | CN(C)N1C[CH]C(C=O)CC1 + hydrogen atom ([H]) | 4.364 |
| C-H | CN(C)N1CC[C](C=O)CC1 + hydrogen atom ([H]) | 3.769 |
| C-H | CN(C)N1CCC([C]=O)CC1 + hydrogen atom ([H]) | 3.869 |

### CN(C)N1CCC(CN)CC1

| bond | radicals formed | bond dissociation enthalpy (eV) |
| --- | --- | --- |
| C-N | methyl radical ([CH3]) + C[N]N1CCC(CN)CC1 | 2.767 |
| N-N | C[N]C + NCC1CC[N]CC1 | 2.499 |
| C-C | CN(C)N1CC[CH]CC1 + [CH2]N | 3.545 |
| C-N | [CH2]C1CCN(N(C)C)CC1 + amino radical ([NH2]) | 3.711 |
| C-H | [CH2]N(C)N1CCC(CN)CC1 + hydrogen atom ([H]) | 4.009 |
| C-H | CN(C)N1[CH]CC(CN)CC1 + hydrogen atom ([H]) | 3.992 |
| C-H | CN(C)N1C[CH]C(CN)CC1 + hydrogen atom ([H]) | 4.366 |
| C-H | CN(C)N1CC[C](CN)CC1 + hydrogen atom ([H]) | 4.245 |
| C-H | CN(C)N1CCC([CH]N)CC1 + hydrogen atom ([H]) | 4.005 |
| N-H | CN(C)N1CCC(C[NH])CC1 + hydrogen atom ([H]) | 4.293 |

### CN(C)N1CCC(CO)CC1

| bond | radicals formed | bond dissociation enthalpy (eV) |
| --- | --- | --- |
| C-N | methyl radical ([CH3]) + C[N]N1CCC(CO)CC1 | 2.778 |
| N-N | C[N]C + OCC1CC[N]CC1 | 2.506 |
| C-C | CN(C)N1CC[CH]CC1 + [CH2]O | 3.741 |
| C-O | [CH2]C1CCN(N(C)C)CC1 + hydroxyl radical ([OH]) | 4.092 |
| C-H | [CH2]N(C)N1CCC(CO)CC1 + hydrogen atom ([H]) | 4.021 |
| C-H | CN(C)N1[CH]CC(CO)CC1 + hydrogen atom ([H]) | 4.000 |
| C-H | CN(C)N1C[CH]C(CO)CC1 + hydrogen atom ([H]) | 4.357 |
| C-H | CN(C)N1CC[C](CO)CC1 + hydrogen atom ([H]) | 4.274 |
| C-H | CN(C)N1CCC([CH]O)CC1 + hydrogen atom ([H]) | 4.134 |
| O-H | CN(C)N1CCC(C[O])CC1 + hydrogen atom ([H]) | 4.537 |

### CN(C)N1CCC(Cl)CC1

| bond | radicals formed | bond dissociation enthalpy (eV) |
| --- | --- | --- |
| C-N | methyl radical ([CH3]) + C[N]N1CCC(Cl)CC1 | 2.780 |
| N-N | C[N]C + ClC1CC[N]CC1 | 2.507 |
| C-Cl | CN(C)N1CC[CH]CC1 + chlorine atom ([Cl]) | 3.729 |
| C-H | [CH2]N(C)N1CCC(Cl)CC1 + hydrogen atom ([H]) | 4.015 |
| C-H | CN(C)N1[CH]CC(Cl)CC1 + hydrogen atom ([H]) | 3.997 |
| C-H | CN(C)N1C[CH]C(Cl)CC1 + hydrogen atom ([H]) | 4.316 |
| C-H | CN(C)N1CC[C](Cl)CC1 + hydrogen atom ([H]) | 4.187 |

### CN(C)N1CCC(F)CC1

| bond | radicals formed | bond dissociation enthalpy (eV) |
| --- | --- | --- |
| C-N | methyl radical ([CH3]) + C[N]N1CCC(F)CC1 | 2.780 |
| N-N | C[N]C + FC1CC[N]CC1 | 2.502 |
| C-F | CN(C)N1CC[CH]CC1 + fluorine atom ([F]) | 5.008 |
| C-H | [CH2]N(C)N1CCC(F)CC1 + hydrogen atom ([H]) | 4.013 |
| C-H | CN(C)N1[CH]CC(F)CC1 + hydrogen atom ([H]) | 4.028 |
| C-H | CN(C)N1C[CH]C(F)CC1 + hydrogen atom ([H]) | 4.407 |
| C-H | CN(C)N1CC[C](F)CC1 + hydrogen atom ([H]) | 4.280 |

### CN(C)N1CCC(N)CC1

| bond | radicals formed | bond dissociation enthalpy (eV) |
| --- | --- | --- |
| C-N | methyl radical ([CH3]) + C[N]N1CCC(N)CC1 | 2.763 |
| N-N | C[N]C + NC1CC[N]CC1 | 2.507 |
| C-N | CN(C)N1CC[CH]CC1 + amino radical ([NH2]) | 3.758 |
| C-H | [CH2]N(C)N1CCC(N)CC1 + hydrogen atom ([H]) | 4.007 |
| C-H | CN(C)N1[CH]CC(N)CC1 + hydrogen atom ([H]) | 3.989 |
| C-H | CN(C)N1C[CH]C(N)CC1 + hydrogen atom ([H]) | 4.365 |
| C-H | CN(C)N1CC[C](N)CC1 + hydrogen atom ([H]) | 3.956 |
| N-H | CN(C)N1CCC([NH])CC1 + hydrogen atom ([H]) | 4.365 |

### CN(C)N1CCC(O)CC1

| bond | radicals formed | bond dissociation enthalpy (eV) |
| --- | --- | --- |
| C-N | methyl radical ([CH3]) + C[N]N1CCC(O)CC1 | 2.772 |
| N-N | C[N]C + OC1CC[N]CC1 | 2.497 |
| C-O | CN(C)N1CC[CH]CC1 + hydroxyl radical ([OH]) | 4.156 |
| C-H | [CH2]N(C)N1CCC(O)CC1 + hydrogen atom ([H]) | 4.013 |
| C-H | CN(C)N1[CH]CC(O)CC1 + hydrogen atom ([H]) | 3.999 |
| C-H | CN(C)N1C[CH]C(O)CC1 + hydrogen atom ([H]) | 4.372 |
| C-H | CN(C)N1CC[C](O)CC1 + hydrogen atom ([H]) | 4.086 |
| O-H | CN(C)N1CCC([O])CC1 + hydrogen atom ([H]) | 4.591 |